# Geometry (computed, gas phase, Å, at the energy minimum)

## COC(F)(CCCl)OC, C5H10ClFO2

Rotational constants (GHz): 2.171, 0.734, 0.651

19
C5H10ClFO2
H -1.22 2.58 -1.95
H -1.19 -0.90 1.64
H 1.34 -0.84 1.83
O 0.66 0.71 0.61
C 0.21 0.06 -0.52
C -0.41 2.18 -1.35
C 1.70 0.06 1.33
H -2.33 -0.77 0.29
O -0.76 0.81 -1.11
H -0.32 2.72 -0.42
C -1.48 -1.32 0.68
F 1.30 -0.06 -1.39
H -0.65 -1.73 -1.26
H 0.52 2.24 -1.91
H 0.47 -1.98 0.07
H 2.53 -0.19 0.67
C -0.33 -1.34 -0.30
H 2.03 0.77 2.08
Cl -2.05 -2.99 1.00

## Sc1nc(Cl)co1, C3H2ClNOS

Rotational constants (GHz): 6.304, 0.947, 0.823

9
C3H2ClNOS
O -0.26 -0.50 -1.13
C 0.43 -1.32 -0.28
Cl 1.41 -1.14 2.28
S -1.30 1.91 -1.25
C -0.44 0.63 -0.43
N 0.05 0.63 0.77
C 0.62 -0.63 0.87
H -1.19 2.73 -0.20
H 0.69 -2.30 -0.63

## CC(=O)C[C@H](Cc1ccncc1)N=O, C10H12N2O2

Rotational constants (GHz): 0.875, 0.582, 0.427

26
C10H12N2O2
H 2.72 3.14 0.26
H -2.38 -1.30 2.47
N -1.54 1.59 -1.78
H -2.69 0.24 0.31
C 2.42 2.10 0.22
C -1.31 0.17 -1.34
C 0.13 -0.19 -1.74
H -0.63 -1.41 2.41
O -1.48 -2.42 -0.32
C -1.66 -0.08 0.11
H -1.61 -2.88 2.16
N 2.98 1.30 1.13
H -1.98 -0.40 -2.00
H 1.10 2.38 -1.45
C 1.51 1.67 -0.74
H -1.04 0.53 0.77
H 0.19 -1.27 -1.81
H 3.10 -0.63 1.83
C -1.56 -1.53 0.50
C 1.14 0.33 -0.77
O -2.02 2.30 -0.94
C 1.73 -0.51 0.17
H 1.49 -1.57 0.19
H 0.31 0.22 -2.73
C 2.63 0.02 1.09
C -1.55 -1.81 1.98

## CC[C@](N)(C#N)c1ccc(C)cc1, C11H14N2

Rotational constants (GHz): 1.482, 0.498, 0.473

27
C11H14N2
C -1.52 1.27 1.68
H -3.02 2.69 2.26
H 2.35 0.61 -2.24
C -2.18 2.16 2.70
C -0.88 0.09 2.07
H 0.61 -3.26 -1.61
H 0.23 -1.64 1.45
H 3.65 0.27 -1.10
C 2.57 0.26 -1.23
N 0.14 -2.66 -0.94
C -0.87 0.80 -0.61
H -1.48 2.91 3.07
C -0.24 -0.37 -0.22
H -2.54 1.58 3.55
H -0.85 -2.78 -1.06
C -1.51 1.61 0.33
C -0.25 -0.72 1.13
H 2.14 0.97 -0.53
H 2.24 -1.48 0.01
C 2.03 -1.14 -1.01
C 0.18 -0.88 -2.59
H -0.88 -0.20 3.11
H -2.00 2.52 0.01
H -0.89 1.09 -1.65
C 0.51 -1.26 -1.19
H 2.51 -1.84 -1.69
N -0.05 -0.62 -3.70